# Isomers (calculated, gas phase, 298.15 K)

## C14H22N2O4 (±0.3 kcal/mol)

isomer: ΔH relative to the lowest isomer listed (kcal/mol)
- CCO[C@H]1COC[C@H](N(O)[C@H](O)c2cccc(N)c2)C1: 5.6
- CCO[C@H]1COC[C@H](N(O)[C@@H](O)c2cccc(N)c2)C1: 1.9
- CCO[C@H]1COC[C@@H](N(O)[C@H](O)c2cccc(N)c2)C1: 0.9
- CCO[C@H]1COC[C@@H](N(O)[C@@H](O)c2cccc(N)c2)C1: 0.0

## C8H8ClNO (±0.5 kcal/mol)

- N#C[C@H](CCCl)c1ccco1: 36.3
- N#CCC[C@H](Cl)c1ccco1: 34.1
- NC(=O)Cc1ccc(Cl)cc1: 0.0

## C16H20F3N3O2 (±0.3 kcal/mol)

- CC(C)(C)[C@H]1C[C@]2(C(F)(F)F)CO[C@H](C(=O)Nc3cccnn3)[C@@H]12: 43.5
- CC(C)(C)[C@H]1C[C@@]2(C(F)(F)F)CO[C@@H](C(=O)Nc3cccnn3)[C@H]12: 30.2
- CC(C)(C)[C@H]1C[C@]2(C(F)(F)F)CO[C@H](C(=O)Nc3cccnn3)[C@H]12: 0.0

## C7H11ClO (±0.19 kcal/mol)

- O=C[C@H]1CCCC[C@H]1Cl: 0.1
- O=C[C@H]1CCCC[C@@H]1Cl: 0.0